Conformers, computed (gas phase, atoms numbered as in the SMILES, hydrogens last, ±0.4 kJ/mol)

CSCOc1[nH]nc2nnc(NN)cc12

conformer	shape	energy above the lowest (kJ/mol)
1	C1-S2-C3-O4 -67°; S2-C3-O4-C5 -79°; C3-O4-C5-N6 64°; N10-C11-N12-N13 157°; C11-N12-N13-H23 -35°	0.0
2	C1-S2-C3-O4 -69°; S2-C3-O4-C5 -74°; C3-O4-C5-N6 180°; N10-C11-N12-N13 -156°; C11-N12-N13-H23 34°	2.2
3	C1-S2-C3-O4 -67°; S2-C3-O4-C5 -79°; C3-O4-C5-N6 64°; N10-C11-N12-N13 24°; C11-N12-N13-H23 -83°	5.3
4	C1-S2-C3-O4 -71°; S2-C3-O4-C5 173°; C3-O4-C5-N6 -169°; N10-C11-N12-N13 156°; C11-N12-N13-H23 148°	8.0
5	C1-S2-C3-O4 70°; S2-C3-O4-C5 -169°; C3-O4-C5-N6 165°; N10-C11-N12-N13 -157°; C11-N12-N13-H23 -83°	10.1

CP(C)N[C@H](B(O)O)n1nnc(C(F)F)n1

conformer	shape	energy above the lowest (kJ/mol)
1	C1-P2-N4-C5 161°; P2-N4-C5-B6 -159°; N4-C5-B6-O7 -93°; C5-B6-O7-H25 -7°; C5-B6-O8-H26 -177°; hydrogen bond O7-H···N10 2.01 Å	0.0
2	C1-P2-N4-C5 93°; P2-N4-C5-B6 58°; N4-C5-B6-O7 50°; C5-B6-O7-H25 -9°; C5-B6-O8-H26 13°; hydrogen bond O8-H···N16 2.01 Å	2.6
3	C1-P2-N4-C5 164°; P2-N4-C5-B6 -163°; N4-C5-B6-O7 88°; C5-B6-O7-H25 -176°; C5-B6-O8-H26 -7°; hydrogen bond O8-H···N16 2.04 Å	3.2
4	C1-P2-N4-C5 167°; P2-N4-C5-B6 -172°; N4-C5-B6-O7 -9°; C5-B6-O7-H25 -179°; C5-B6-O8-H26 178°	18.6
5	C1-P2-N4-C5 114°; P2-N4-C5-B6 40°; N4-C5-B6-O7 56°; C5-B6-O7-H25 179°; C5-B6-O8-H26 -177°	22.5

C[C@H]1C[C@](F)([C@@H](C)c2cc(CN)cnc2O)CCS1

conformer	shape	energy above the lowest (kJ/mol)
1	C3-C4-C6-C7 57°; C4-C6-C8-C9 -77°; C9-C10-C11-N12 -53°; C10-C11-N12-H33 -65°; N14-C15-O16-H36 -1°; C1 on C2 axial; F5 on C4 axial; C6 on C4 equatorial	0.0
2	C3-C4-C6-C7 57°; C4-C6-C8-C9 -76°; C9-C10-C11-N12 -130°; C10-C11-N12-H33 -178°; N14-C15-O16-H36 -1°; C1 on C2 axial; F5 on C4 axial; C6 on C4 equatorial	2.7
3	C3-C4-C6-C7 172°; C4-C6-C8-C9 -83°; C9-C10-C11-N12 -137°; C10-C11-N12-H33 -176°; N14-C15-O16-H36 -1°; C1 on C2 axial; F5 on C4 axial; C6 on C4 equatorial	4.9
4	C3-C4-C6-C7 -58°; C4-C6-C8-C9 -87°; C9-C10-C11-N12 49°; C10-C11-N12-H33 67°; N14-C15-O16-H36 1°; C1 on C2 axial; F5 on C4 axial; C6 on C4 equatorial	6.5
5	C3-C4-C6-C7 170°; C4-C6-C8-C9 98°; C9-C10-C11-N12 -54°; C10-C11-N12-H33 -66°; N14-C15-O16-H36 1°; C1 on C2 axial; F5 on C4 axial; C6 on C4 equatorial	7.5

C[C@H]1C[C@@](F)([C@H](C)c2cc(CN)cnc2O)CCS1

conformer	shape	energy above the lowest (kJ/mol)
1	C3-C4-C6-C7 -57°; C4-C6-C8-C9 77°; C9-C10-C11-N12 -50°; C10-C11-N12-H33 -63°; N14-C15-O16-H36 1°; C1 on C2 equatorial; F5 on C4 axial; C6 on C4 equatorial	0.0
2	C3-C4-C6-C7 -172°; C4-C6-C8-C9 83°; C9-C10-C11-N12 -147°; C10-C11-N12-H33 67°; N14-C15-O16-H36 1°; C1 on C2 equatorial; F5 on C4 axial; C6 on C4 equatorial	3.1
3	C3-C4-C6-C7 -173°; C4-C6-C8-C9 83°; C9-C10-C11-N12 130°; C10-C11-N12-H33 178°; N14-C15-O16-H36 1°; C1 on C2 equatorial; F5 on C4 axial; C6 on C4 equatorial	3.3
4	C3-C4-C6-C7 62°; C4-C6-C8-C9 87°; C9-C10-C11-N12 -55°; C10-C11-N12-H33 176°; N14-C15-O16-H36 -1°; C1 on C2 equatorial; F5 on C4 axial; C6 on C4 equatorial	4.6
5	C3-C4-C6-C7 -75°; C4-C6-C8-C9 -110°; C9-C10-C11-N12 -51°; C10-C11-N12-H33 -65°; N14-C15-O16-H36 0°; C1 on C2 equatorial; F5 on C4 axial; C6 on C4 equatorial	13.2

C[C@H]1C[C@@](F)([C@@H](C)c2cc(CN)cnc2O)CCS1

conformer	shape	energy above the lowest (kJ/mol)
1	C3-C4-C6-C7 -177°; C4-C6-C8-C9 -76°; C9-C10-C11-N12 -53°; C10-C11-N12-H33 177°; N14-C15-O16-H36 -1°; C1 on C2 equatorial; F5 on C4 axial; C6 on C4 equatorial	0.0
2	C3-C4-C6-C7 -177°; C4-C6-C8-C9 -78°; C9-C10-C11-N12 52°; C10-C11-N12-H33 -177°; N14-C15-O16-H36 -1°; C1 on C2 equatorial; F5 on C4 axial; C6 on C4 equatorial	1.0
3	C3-C4-C6-C7 -177°; C4-C6-C8-C9 -76°; C9-C10-C11-N12 144°; C10-C11-N12-H33 175°; N14-C15-O16-H36 -1°; C1 on C2 equatorial; F5 on C4 axial; C6 on C4 equatorial	2.5
4	C3-C4-C6-C7 -60°; C4-C6-C8-C9 -83°; C9-C10-C11-N12 136°; C10-C11-N12-H33 -66°; N14-C15-O16-H36 -1°; C1 on C2 equatorial; F5 on C4 axial; C6 on C4 equatorial	4.4
5	C3-C4-C6-C7 55°; C4-C6-C8-C9 90°; C9-C10-C11-N12 -78°; C10-C11-N12-H33 -58°; N14-C15-O16-H36 1°; C1 on C2 equatorial; F5 on C4 axial; C6 on C4 equatorial	8.2

CON1CC[C@H](C#N)C1

conformer	shape	energy above the lowest (kJ/mol)
1	C1-O2-N3-C4 124°	0.0
2	C1-O2-N3-C4 -123°	6.1
3	C1-O2-N3-C4 121°	7.5